Effects of one substituent, calculated (isolated molecules, 298.15 K, ±0.5 kcal/mol)

Bond dissociation enthalpy

{"substituent": "ethynyl", "molecule": "C#CCCCC(=O)OC", "product": "C#C[CH2] + [CH2]CC(=O)OC", "bond_dissociation_enthalpy_kcal_per_mol": 79.5}
{"substituent": "dimethylamino", "molecule": "COC(=O)CCCN(C)C", "product": "[CH2]CC(=O)OC + [CH2]N(C)C", "bond_dissociation_enthalpy_kcal_per_mol": 82.4}
{"substituent": "formyl", "molecule": "COC(=O)CCCC=O", "product": "[CH2]CC(=O)OC + [CH2]C=O", "bond_dissociation_enthalpy_kcal_per_mol": 83.7}
{"substituent": "mercapto", "molecule": "COC(=O)CCCS", "product": "[CH2]CC(=O)OC + [CH2]S", "bond_dissociation_enthalpy_kcal_per_mol": 84.1}
{"substituent": "hydroxy", "molecule": "COC(=O)CCCO", "product": "[CH2]CC(=O)OC + [CH2]O", "bond_dissociation_enthalpy_kcal_per_mol": 87.9}
{"substituent": "aminomethyl", "molecule": "COC(=O)CCCCN", "product": "[CH2]CC(=O)OC + [CH2]CN", "bond_dissociation_enthalpy_kcal_per_mol": 89.5}
{"substituent": "H", "molecule": "CCCC(=O)OC", "product": "[CH3] + [CH2]CC(=O)OC", "bond_dissociation_enthalpy_kcal_per_mol": 89.8}
{"substituent": "nitro", "molecule": "COC(=O)CCC[N+](=O)[O-]", "product": "[CH2]CC(=O)OC + [CH2][N+](=O)[O-]", "bond_dissociation_enthalpy_kcal_per_mol": 91.7}

{"substituent": "propynyl", "molecule": "CC#CCC(=O)OC(=O)CC(F)F", "product": "[CH2]C#CC + O=[C]OC(=O)CC(F)F", "bond_dissociation_enthalpy_kcal_per_mol": 78.2}
{"substituent": "4-methylphenyl", "molecule": "Cc1ccc(CC(=O)OC(=O)CC(F)F)cc1", "product": "[CH2]c1ccc(C)cc1 + O=[C]OC(=O)CC(F)F", "bond_dissociation_enthalpy_kcal_per_mol": 79.7}
{"substituent": "trifluoromethoxy", "molecule": "O=C(COC(F)(F)F)OC(=O)CC(F)F", "product": "O=[C]OC(=O)CC(F)F + [CH2]OC(F)(F)F", "bond_dissociation_enthalpy_kcal_per_mol": 86.6}
{"substituent": "tert-butyl", "molecule": "CC(C)(C)CC(=O)OC(=O)CC(F)F", "product": "[CH2]C(C)(C)C + O=[C]OC(=O)CC(F)F", "bond_dissociation_enthalpy_kcal_per_mol": 91.6}
{"substituent": "H", "molecule": "CC(=O)OC(=O)CC(F)F", "product": "[CH3] + O=[C]OC(=O)CC(F)F", "bond_dissociation_enthalpy_kcal_per_mol": 91.7}
{"substituent": "hydroxymethyl", "molecule": "O=C(CCO)OC(=O)CC(F)F", "product": "O=[C]OC(=O)CC(F)F + [CH2]CO", "bond_dissociation_enthalpy_kcal_per_mol": 92.7}

Deprotonation enthalpy

{"substituent": "nitro", "molecule": "CC(CCS)[N+](=O)[O-]", "product": "C[C-](CCS)[N+](=O)[O-]", "deprotonation_enthalpy_kcal_per_mol": 351.1}
{"substituent": "formyl", "molecule": "CC(C=O)CCS", "product": "C[C-](C=O)CCS", "deprotonation_enthalpy_kcal_per_mol": 356.0}
{"substituent": "methylsulfonyl", "molecule": "CC(CCS)S(C)(=O)=O", "product": "C[C-](CCS)S(C)(=O)=O", "deprotonation_enthalpy_kcal_per_mol": 362.6}
{"substituent": "carboxy", "molecule": "CC(CCS)C(=O)O", "product": "C[C-](CCS)C(=O)O", "deprotonation_enthalpy_kcal_per_mol": 363.1}
{"substituent": "methoxycarbonyl", "molecule": "COC(=O)C(C)CCS", "product": "COC(=O)[C-](C)CCS", "deprotonation_enthalpy_kcal_per_mol": 364.7}
{"substituent": "acetyl", "molecule": "CC(=O)C(C)CCS", "product": "CC(=O)[C-](C)CCS", "deprotonation_enthalpy_kcal_per_mol": 365.1}
{"substituent": "cyano", "molecule": "CC(C#N)CCS", "product": "C[C-](C#N)CCS", "deprotonation_enthalpy_kcal_per_mol": 371.0}
{"substituent": "carbamoyl", "molecule": "CC(CCS)C(N)=O", "product": "C[C-](CCS)C(N)=O", "deprotonation_enthalpy_kcal_per_mol": 371.1}